## Calculated heats of reaction (gas phase, 298.15 K, ±1.2 kcal/mol)

reaction,type,ΔH (kcal/mol),Gibbs energy of reaction (kcal/mol)
CNCP(C)n1cncc1CC(C)(O)NS(=O)(=O)c1ccc[nH]1 + ClCl ⇌ CNCP(C)n1cncc1CC(C)(O)NS(=O)(=O)c1ccc(Cl)[nH]1 + Cl,chlorination of the aromatic ring,-30.2,-28.2
CNCP(C)n1cncc1CC(C)(O)NS(=O)(=O)c1ccc[nH]1 + ClCl ⇌ CP(CNCCl)n1cncc1CC(C)(O)NS(=O)(=O)c1ccc[nH]1 + Cl,chlorination of a saturated carbon,-31.4,-30.3
CNCP(C)n1cncc1CC(C)(O)NS(=O)(=O)c1ccc[nH]1 ⇌ C=C(Cc1cncn1P(C)CNC)NS(=O)(=O)c1ccc[nH]1 + O,loss of water,14.3,3.5
CNCP(C)n1cncc1CC(C)(O)NS(=O)(=O)c1ccc[nH]1 ⇌ CNCP(C)n1cncc1C=C(C)NS(=O)(=O)c1ccc[nH]1 + O,loss of water,13.6,1.5
CNCP(C)n1cncc1CC(C)(O)NS(=O)(=O)c1ccc[nH]1 + C ⇌ CC(C)(O)NS(=O)(=O)c1ccc[nH]1 + CNCP(C)n1cncc1C,exchange of groups with methane,4.1,-0.4
CNCP(C)n1cncc1CC(C)(O)NS(=O)(=O)c1ccc[nH]1 + C ⇌ CC(O)NS(=O)(=O)c1ccc[nH]1 + CCc1cncn1P(C)CNC,exchange of groups with methane,7.0,2.0
CNCP(C)n1cncc1CC(C)(O)NS(=O)(=O)c1ccc[nH]1 + ClCl ⇌ CNCP(C)n1cncc1CC(C)(O)NS(=O)(=O)c1cc(Cl)c[nH]1 + Cl,chlorination of the aromatic ring,-23.8,-22.6